Deprotonation enthalpies (calculated, gas phase, 298.15 K, ±0.02 eV):

C#CCSCC(=O)O

ion formed	atom	deprotonation enthalpy (eV)
C#CCSCC(=O)[O-]	O	14.589
C#CCS[CH-]C(=O)O	C	15.205
[C-]#CCSCC(=O)O	C	15.811

C#CCSCC(=O)OC

ion formed	atom	deprotonation enthalpy (eV)
C#CCS[CH-]C(=O)OC	C	15.411
[C-]#CCSCC(=O)OC	C	16.040